Calculated molecules in contact (isolated molecules, best geometry found, against the relaxed molecules far apart, ±0.4 kJ/mol):

| pair | interaction energy (kJ/mol) | closest contact |
| --- | --- | --- |
| S[C@@H]1CCN=N1 with CSC | -28.9 | H···H 2.48 Å |
| [C-]#N with CN(C)C | -28.3 | N···H 2.57 Å |
| Cc1ccc[nH]1 with N#Cc1ccccc1 | -24.7 | C···H 2.67 Å |
| C with C[N+](=O)[O-] | -6.6 | H···H 2.72 Å |
| ClCC/C=C/Br with CN | -19.6 | H···H 2.40 Å |
| Oc1ccccc1 with CS(C)=O | -52.8 | H···O 1.76 Å |
| Oc1cnc[nH]1 with c1cnc[nH]1 | -55.0 | H···N 1.77 Å |
| CC(=O)C(C)=S with c1ccccc1 | -18.8 | H···H 2.72 Å |